Bond dissociation enthalpies (computed, isolated molecules, 298.15 K, some bonds left out, ±0.02 eV)

N#CCOC(=O)C=CCF:

bond,radicals formed,bond dissociation enthalpy (eV)
C-O,[CH2]C#N + [O]C(=O)C=CCF,3.336
C-H,N#CCOC(=O)C=C[CH]F + [H] (hydrogen atom),3.557
C-H,N#C[CH]OC(=O)C=CCF + [H] (hydrogen atom),3.912
C-F,[CH2]C=CC(=O)OCC#N + [F] (fluorine atom),4.114
C-O,N#CC[O] + O=[C]C=CCF,4.344
C-C,[CH]=CC(=O)OCC#N + [CH2]F,4.520
C-C,N#CCO[C]=O + [CH]=CCF,4.707
C-H,N#CCOC(=O)C=[C]CF + [H] (hydrogen atom),4.850
C-C,[C]#N + [CH2]OC(=O)C=CCF,4.934
C-H,N#CCOC(=O)[C]=CCF + [H] (hydrogen atom),4.962

N#Cc1ccc(COC(=O)C=CF)cc1:

bond,radicals formed,bond dissociation enthalpy (eV)
C-O,[CH2]c1ccc(C#N)cc1 + [O]C(=O)C=CF,3.320
C-H,N#Cc1ccc([CH]OC(=O)C=CF)cc1 + [H] (hydrogen atom),3.721
C-O,N#Cc1ccc(C[O])cc1 + O=[C]C=CF,4.302
C-C,N#Cc1cc[c]cc1 + [CH2]OC(=O)C=CF,4.418
C-C,N#Cc1ccc(CO[C]=O)cc1 + [CH]=CF,4.728
C-H,N#Cc1c[c]c(COC(=O)C=CF)cc1 + [H] (hydrogen atom),4.923
C-H,N#Cc1ccc(COC(=O)C=[C]F)cc1 + [H] (hydrogen atom),4.950
C-H,N#Cc1[c]cc(COC(=O)C=CF)cc1 + [H] (hydrogen atom),4.970
C-H,N#Cc1ccc(COC(=O)[C]=CF)cc1 + [H] (hydrogen atom),5.028
C-F,[CH]=CC(=O)OCc1ccc(C#N)cc1 + [F] (fluorine atom),5.428
C-C,[C]#N + O=C(C=CF)OCc1cc[c]cc1,5.790

NC(=O)C=CC(=O)OCc1ccc([N+](=O)[O-])cc1:

bond,radicals formed,bond dissociation enthalpy (eV)
C-N,NC(=O)C=CC(=O)OCc1cc[c]cc1 + O=[N+][O-],3.180
C-O,NC(=O)C=CC([O])=O + [CH2]c1ccc([N+](=O)[O-])cc1,3.314
C-H,NC(=O)C=CC(=O)O[CH]c1ccc([N+](=O)[O-])cc1 + [H] (hydrogen atom),3.674
C-C,N[C]=O + [CH]=CC(=O)OCc1ccc([N+](=O)[O-])cc1,4.329
C-N,[NH2] (amino radical) + O=[C]C=CC(=O)OCc1ccc([N+](=O)[O-])cc1,4.339
C-O,NC(=O)C=C[C]=O + [O]Cc1ccc([N+](=O)[O-])cc1,4.357
C-C,[CH2]OC(=O)C=CC(N)=O + O=[N+]([O-])c1cc[c]cc1,4.418
C-C,[CH]=CC(N)=O + O=[C]OCc1ccc([N+](=O)[O-])cc1,4.559
C-H,NC(=O)C=[C]C(=O)OCc1ccc([N+](=O)[O-])cc1 + [H] (hydrogen atom),4.808
C-H,NC(=O)[C]=CC(=O)OCc1ccc([N+](=O)[O-])cc1 + [H] (hydrogen atom),4.870
N-H,[NH]C(=O)C=CC(=O)OCc1ccc([N+](=O)[O-])cc1 + [H] (hydrogen atom),4.890
C-H,NC(=O)C=CC(=O)OCc1[c]cc([N+](=O)[O-])cc1 + [H] (hydrogen atom),4.928
C-H,NC(=O)C=CC(=O)OCc1c[c]c([N+](=O)[O-])cc1 + [H] (hydrogen atom),5.012

NCC=CC(=O)OCC1CO1:

bond,radicals formed,bond dissociation enthalpy (eV)
C-N,[NH2] (amino radical) + [CH2]C=CC(=O)OCC1CO1,3.005
C-H,N[CH]C=CC(=O)OCC1CO1 + [H] (hydrogen atom),3.188
C-O,NCC=CC([O])=O + [CH2]C1CO1,3.719
C-C,[CH2]OC(=O)C=CCN + [CH]1CO1,4.089
C-H,NCC=CC(=O)O[CH]C1CO1 + [H] (hydrogen atom),4.154
C-C,[CH2]N + [CH]=CC(=O)OCC1CO1,4.163
C-O,NCC=C[C]=O + [O]CC1CO1,4.323
N-H,[NH]CC=CC(=O)OCC1CO1 + [H] (hydrogen atom),4.355
C-H,NCC=CC(=O)OC[C]1CO1 + [H] (hydrogen atom),4.498
C-H,NCC=CC(=O)OCC1[CH]O1 + [H] (hydrogen atom),4.507
C-C,[CH]=CCN + O=[C]OCC1CO1,4.636
C-H,NC[C]=CC(=O)OCC1CO1 + [H] (hydrogen atom),4.713
C-H,NCC=[C]C(=O)OCC1CO1 + [H] (hydrogen atom),4.892

NCCOC(=O)C=CCF:

bond,radicals formed,bond dissociation enthalpy (eV)
C-H,NCCOC(=O)C=C[CH]F + [H] (hydrogen atom),3.535
C-C,[CH2]N + [CH2]OC(=O)C=CCF,3.553
C-N,[NH2] (amino radical) + [CH2]COC(=O)C=CCF,3.743
C-H,N[CH]COC(=O)C=CCF + [H] (hydrogen atom),3.891
C-O,[CH2]CN + [O]C(=O)C=CCF,3.915
C-F,[CH2]C=CC(=O)OCCN + [F] (fluorine atom),4.119
C-H,NC[CH]OC(=O)C=CCF + [H] (hydrogen atom),4.254
C-O,NCC[O] + O=[C]C=CCF,4.307
N-H,[NH]CCOC(=O)C=CCF + [H] (hydrogen atom),4.340
C-C,[CH]=CC(=O)OCCN + [CH2]F,4.505
C-C,NCCO[C]=O + [CH]=CCF,4.578
C-H,NCCOC(=O)C=[C]CF + [H] (hydrogen atom),4.794
C-H,NCCOC(=O)[C]=CCF + [H] (hydrogen atom),4.885

O=C(C=CB(O)O)OCCO:

bond,radicals formed,bond dissociation enthalpy (eV)
C-C,[CH2]OC(=O)C=CB(O)O + [CH2]O,3.620
C-O,[O]C(=O)C=CB(O)O + [CH2]CO,3.902
C-O,[CH2]COC(=O)C=CB(O)O + [OH] (hydroxyl radical),3.985
C-O,O=[C]C=CB(O)O + [O]CCO,4.047
C-H,O=C(C=CB(O)O)OC[CH]O + [H] (hydrogen atom),4.120
C-H,O=C(C=CB(O)O)O[CH]CO + [H] (hydrogen atom),4.266
C-C,O=[C]OCCO + [CH]=CB(O)O,4.438
C-H,O=C(C=[C]B(O)O)OCCO + [H] (hydrogen atom),4.485
O-H,[O]CCOC(=O)C=CB(O)O + [H] (hydrogen atom),4.616
C-H,O=C([C]=CB(O)O)OCCO + [H] (hydrogen atom),4.769
O-H,[O]B(O)C=CC(=O)OCCO + [H] (hydrogen atom),5.019
C-B,[CH]=CC(=O)OCCO + O[B]O,5.054

O=C(C=CBr)OCC1CC1:

bond,radicals formed,bond dissociation enthalpy (eV)
C-Br,[CH]=CC(=O)OCC1CC1 + [Br] (bromine atom),3.513
C-O,[O]C(=O)C=CBr + [CH2]C1CC1,3.835
C-H,O=C(C=CBr)O[CH]C1CC1 + [H] (hydrogen atom),4.191
C-C,[CH2]OC(=O)C=CBr + [CH]1CC1,4.283
C-O,O=[C]C=CBr + [O]CC1CC1,4.331
C-C,O=[C]OCC1CC1 + [CH]=CBr,4.483
C-H,O=C(C=CBr)OC[C]1CC1 + [H] (hydrogen atom),4.674
C-H,O=C(C=CBr)OCC1[CH]C1 + [H] (hydrogen atom),4.725
C-H,O=C(C=[C]Br)OCC1CC1 + [H] (hydrogen atom),4.748
C-H,O=C([C]=CBr)OCC1CC1 + [H] (hydrogen atom),4.897

O=C(C=CC1CCC1)OCCc1ccccc1:

bond,radicals formed,bond dissociation enthalpy (eV)
C-C,[CH2]OC(=O)C=CC1CCC1 + [CH2]c1ccccc1 (benzyl radical),3.359
C-H,O=C(C=C[C]1CCC1)OCCc1ccccc1 + [H] (hydrogen atom),3.566
C-H,O=C(C=CC1CCC1)OC[CH]c1ccccc1 + [H] (hydrogen atom),3.892
C-O,[O]C(=O)C=CC1CCC1 + [CH2]Cc1ccccc1,3.916
C-H,O=C(C=CC1CCC1)O[CH]Cc1ccccc1 + [H] (hydrogen atom),4.257
C-O,O=[C]C=CC1CCC1 + [O]CCc1ccccc1,4.321
C-H,O=C(C=CC1C[CH]C1)OCCc1ccccc1 + [H] (hydrogen atom),4.351
C-H,O=C(C=CC1[CH]CC1)OCCc1ccccc1 + [H] (hydrogen atom),4.369
C-C,[CH2]COC(=O)C=CC1CCC1 + [c]1ccccc1 (phenyl radical),4.516
C-C,[CH]=CC(=O)OCCc1ccccc1 + [CH]1CCC1,4.537
C-C,O=[C]OCCc1ccccc1 + [CH]=CC1CCC1,4.624
C-H,O=C(C=[C]C1CCC1)OCCc1ccccc1 + [H] (hydrogen atom),4.655
C-H,O=C([C]=CC1CCC1)OCCc1ccccc1 + [H] (hydrogen atom),4.858
C-H,O=C(C=CC1CCC1)OCCc1[c]cccc1 + [H] (hydrogen atom),4.880
C-H,O=C(C=CC1CCC1)OCCc1c[c]ccc1 + [H] (hydrogen atom),4.880
C-H,O=C(C=CC1CCC1)OCCc1cc[c]cc1 + [H] (hydrogen atom),4.895